Vibrations of O=S(=O)([C@H]1CC[C@@H]1O)[C@@H]1C[C@H]2COCN[C@@H]2CO1, C11H19NO5S, computed (gas phase, harmonic):

Harmonic vibrations (cm^-1): 36, 50, 57, 90, 101, 133, 149, 188, 202, 232, 242, 259, 290, 307, 320, 363, 378, 410, 428, 444, 479, 486, 541, 547, 566, 575, 599, 673, 705, 771, 781, 792, 806, 836, 890, 917, 938, 943, 948, 972, 974, 994, 1009, 1026, 1071, 1074, 1095, 1107, 1110, 1134, 1148, 1154, 1154, 1168, 1189, 1213, 1214, 1224, 1250, 1251, 1259, 1265, 1273, 1285, 1298, 1300, 1325, 1329, 1344, 1352, 1356, 1366, 1374, 1391, 1407, 1418, 1424, 1432, 1443, 1486, 1490, 1501, 1510, 1511, 1521, 1530, 2983, 3013, 3034, 3036, 3038, 3058, 3068, 3076, 3077, 3081, 3091, 3097, 3101, 3130, 3139, 3146, 3165, 3549, 3755
Zero-point energy: 197.0 kcal/mol
Entropy at 298.15 K (vibrations below 60 cm^-1 counted as 60): 539.0 J/(mol K)
Rotational constants (GHz): 0.836, 0.240, 0.215